Computed electron affinities of radicals (gas phase, 298.15 K, machine-learned potential, ±2 kJ/mol)

radical: anion; electron affinity (kJ/mol)
- N#C[CH]Nc1cccc(F)c1: N#C[CH-]Nc1cccc(F)c1; 152.7
- N#CC[N]c1cccc(F)c1: N#CC[N-]c1cccc(F)c1; 242.5
- N#Cc1cccc([N]CC(F)(F)F)c1: N#Cc1cccc([N-]CC(F)(F)F)c1; 262.1
- N#Cc1cccc([N]CC2CC2)c1: N#Cc1cccc([N-]CC2CC2)c1; 225.6